**Electron affinities of radicals (computed, gas phase, 298.15 K, ±0.5 kcal/mol)**

| radical | anion | electron affinity (kcal/mol) |
| --- | --- | --- |
| C#CCC(=O)O[CH]C#N | C#CCC(=O)O[CH-]C#N | 45.3 |
| C#C[CH]C(=O)OCC | C#C[CH-]C(=O)OCC | 46.8 |
| C=COC(=O)[CH]c1ccco1 | C=COC(=O)[CH-]c1ccco1 | 48.0 |
| C=COC(=O)[CH]c1ccccc1 | C=COC(=O)[CH-]c1ccccc1 | 52.6 |
| C#C[CH]C(=O)OCC#N | C#C[CH-]C(=O)OCC#N | 58.9 |
| C=COC(=O)[CH]c1ccncc1 | C=COC(=O)[CH-]c1ccncc1 | 62.6 |
| C=COC(=O)[CH]c1ccc([N+](=O)[O-])cc1 | C=COC(=O)[CH-]c1ccc([N+](=O)[O-])cc1 | 69.4 |
| [C]#CCC(=O)OCC | [C-]#CCC(=O)OCC | 72.7 |
| [C]#CCC(=O)OCC#N | [C-]#CCC(=O)OCC#N | 82.0 |